Electron affinities of radicals, computed (isolated molecules, 298.15 K, ±2 kJ/mol):

{"radical": "COC(=O)[CH]C=CCF", "anion": "COC(=O)[CH-]C=CCF", "electron_affinity_kj_per_mol": 198}